**Bonds broken and formed, computed (gas phase, 298.15 K, bond dissociation enthalpies in kcal/mol, ±0.5 kcal/mol)**

COCC(=O)NCC(C)(C)C + Br -> CBr + CC(C)(C)CNC(=O)CO
Broken: C-O in COCC(=O)NCC(C)(C)C 83.4, Br-H in Br 87.2
Formed: C-Br in CBr 70.2, O-H in CC(C)(C)CNC(=O)CO 105.3
ΔH = 170.6 - 175.5 = -4.9 kcal/mol

COCC(=O)NCSC + Br -> CBr + COCC(=O)NCS
Broken: C-S in COCC(=O)NCSC 75.2, Br-H in Br 87.2
Formed: C-Br in CBr 70.2, S-H in COCC(=O)NCS 88.4
ΔH = 162.4 - 158.6 = 3.8 kcal/mol